Computed acidities (gas phase, 298.15 K, ±2 kJ/mol)

CC(C)CC=CCC(N)=O

ion formed: atom; deprotonation enthalpy (kJ/mol)
CC(C)CC=CCC([NH-])=O: N; 1500
CC(C)CC=C[CH-]C(N)=O: C; 1517

CC(C)CC=CCCN

CC(C)CC=CCC[NH-]: N; 1647

CC(C)CC=CCOP(=O)(O)O

CC(C)CC=CCOP(=O)([O-])O: O; 1375